Calculated conformers of C/N=C\C(=O)O (isolated molecules, atoms numbered as in the SMILES, hydrogens last, from a machine-learned potential, ±0.1 kcal/mol)

conformer	shape	energy above the lowest (kcal/mol)
1	N2-C3-C4-O5 -9°; C3-C4-O6-H11 180°	0.00
2	N2-C3-C4-O5 -124°; C3-C4-O6-H11 0°	5.59

11
C/N=C\C(=O)O conformer 1, 0.00 kcal/mol
C -0.480 0.347 -1.658
N -0.263 1.264 -0.548
C 0.075 0.842 0.599
C 0.290 -0.585 1.004
O 0.031 -1.563 0.353
O 0.823 -0.640 2.241
H -0.577 0.935 -2.565
H 0.329 -0.374 -1.766
H -1.398 -0.218 -1.500
H 0.233 1.569 1.389
H 0.937 -1.576 2.450

11
C/N=C\C(=O)O conformer 2, 5.59 kcal/mol
C -1.482 0.094 0.152
N -0.717 -0.524 -0.918
C 0.544 -0.388 -0.968
C 1.426 0.378 -0.009
O 2.153 1.254 -0.376
O 1.382 0.005 1.288
H -2.329 0.604 -0.300
H -1.889 -0.694 0.786
H -0.928 0.807 0.766
H 1.076 -0.810 -1.816
H 0.764 -0.726 1.394